## Reaction enthalpies from bond strengths, calculated (isolated molecules, 298.15 K, bond dissociation enthalpies in kJ/mol, from a machine-learned potential, ±1.9 kJ/mol)

CNC(=O)NCCl + Cl → CNC(=O)NC(Cl)Cl + [H][H]: ΔH 76.7 kJ/mol
  broken: C-H in CNC(=O)NCCl 401.3, Cl-H in Cl 431.1
  formed: C-Cl in CNC(=O)NC(Cl)Cl 320.3, H-H in [H][H] 435.4